Conformers of COC/C=C/C=C\C=C\c1ccc([N+](=O)[O-])cc1 (calculated, isolated molecules, atoms numbered as in the SMILES, hydrogens last, ±0.1 kcal/mol)

conformer: shape | energy above the lowest (kcal/mol)
- 1: C1-O2-C3-C4 -179°; O2-C3-C4-C5 0°; C4-C5-C6-C7 179°; C6-C7-C8-C9 -179°; C8-C9-C10-C11 -176° | 0.00
- 2: C1-O2-C3-C4 71°; O2-C3-C4-C5 -122°; C4-C5-C6-C7 -180°; C6-C7-C8-C9 179°; C8-C9-C10-C11 -6° | 0.56
- 3: C1-O2-C3-C4 82°; O2-C3-C4-C5 11°; C4-C5-C6-C7 -179°; C6-C7-C8-C9 180°; C8-C9-C10-C11 178° | 0.77
- 4: C1-O2-C3-C4 -178°; O2-C3-C4-C5 -126°; C4-C5-C6-C7 179°; C6-C7-C8-C9 -179°; C8-C9-C10-C11 6° | 0.80
- 5: C1-O2-C3-C4 72°; O2-C3-C4-C5 114°; C4-C5-C6-C7 180°; C6-C7-C8-C9 179°; C8-C9-C10-C11 176° | 2.01